Geometry and vibrations (computed, gas phase, Å, at the energy minimum)

Nc1ccc(C/C=C\CCl)cc1, C10H12ClN:

24
Nc1ccc(C/C=C\CCl)cc1 C10H12ClN
H -1.905 -1.276 1.386
H 0.317 -0.274 4.756
C 0.810 -0.036 -0.410
H 0.451 0.868 3.411
C -1.211 -0.578 1.840
N 1.218 -0.079 -4.083
H -1.207 0.879 -3.563
H -0.736 -1.978 3.312
H 0.551 -0.184 -4.829
H -0.423 1.412 1.676
H 1.921 -0.798 -4.125
H -2.030 1.200 1.009
Cl 2.116 -0.787 3.353
C -0.467 0.508 -0.264
C -1.053 0.724 1.113
C 0.641 0.078 -2.819
H 2.356 -0.659 -1.756
C 0.449 -0.181 3.683
C -0.555 -0.980 2.933
C -1.178 0.827 -1.416
H 1.381 -0.306 0.470
C 1.360 -0.244 -1.666
C -0.636 0.618 -2.680
H -2.172 1.247 -1.331

Frequencies (harmonic, cm-1): 28, 32, 42, 88, 169, 225, 251, 271, 324, 360, 404, 417, 434, 497, 542, 564, 638, 651, 683, 731, 771, 804, 831, 847, 857, 904, 948, 960, 977, 985, 1005, 1034, 1087, 1101, 1144, 1181, 1202, 1226, 1229, 1281, 1286, 1303, 1316, 1345, 1362, 1435, 1471, 1483, 1506, 1559, 1634, 1657, 1675, 1706, 3045, 3091, 3107, 3149, 3164, 3165, 3167, 3180, 3182, 3182, 3565, 3666
Zero-point energy: 5.401 eV
Entropy at 298.15 K (vibrations below 60 cm^-1 counted as 60): 454.1 J/(mol K)
Rotational constants (GHz): 1.601, 0.377, 0.318

Nc1ccc(C/C=C/Cl)cc1, C9H10ClN:

21
Nc1ccc(C/C=C/Cl)cc1 C9H10ClN
C 0.678 0.990 0.506
C -0.902 -0.798 0.479
C 1.542 -1.367 0.740
C 0.422 -0.377 0.588
H 2.920 -2.590 -0.497
C 1.685 -1.486 -1.756
H -0.122 2.966 0.261
N -2.700 2.392 -0.025
H -1.130 -1.855 0.537
H -2.957 -0.241 0.213
C -1.936 0.110 0.296
C 2.112 -1.871 -0.559
H 0.888 -0.776 -1.914
H 1.200 -2.227 1.322
C -1.670 1.478 0.218
H 2.354 -0.918 1.319
Cl 2.378 -2.093 -3.220
H -3.606 2.082 0.282
H -2.507 3.325 0.299
C -0.347 1.909 0.324
H 1.698 1.346 0.585

Frequencies (harmonic, cm-1): 31, 50, 128, 150, 203, 260, 272, 301, 335, 400, 416, 452, 499, 594, 637, 652, 730, 762, 766, 831, 837, 847, 894, 937, 954, 970, 975, 1002, 1035, 1093, 1143, 1199, 1205, 1235, 1245, 1305, 1319, 1342, 1357, 1365, 1472, 1482, 1562, 1634, 1658, 1676, 1679, 3026, 3061, 3166, 3166, 3168, 3182, 3184, 3222, 3566, 3668
Zero-point energy: 4.606 eV
Entropy at 298.15 K (vibrations below 60 cm^-1 counted as 60): 427.3 J/(mol K)
Rotational constants (GHz): 1.878, 0.432, 0.402

Nc1ccc(C/C=C\Cl)cc1, C9H10ClN:

21
Nc1ccc(C/C=C\Cl)cc1 C9H10ClN
C -0.705 0.153 -0.627
H 0.545 -3.897 -1.911
C 0.468 2.380 1.224
C 0.627 -1.112 0.899
H -0.395 -3.022 -2.960
H 0.144 0.802 2.605
C 0.765 -2.121 -0.048
C 0.162 -2.001 -1.299
H -1.045 -0.736 -2.547
C -0.109 0.037 0.630
H -1.280 1.040 -0.862
C -0.080 3.521 0.816
H 1.551 2.342 1.213
C -0.258 1.142 1.649
H 1.346 -3.005 0.184
C -0.575 -0.847 -1.578
H -1.312 1.373 1.801
Cl -1.788 3.786 0.718
N 0.344 -2.982 -2.279
H 1.097 -1.230 1.867
H 0.497 4.377 0.504

Frequencies (harmonic, cm-1): 22, 29, 92, 167, 191, 268, 312, 346, 400, 412, 416, 494, 551, 567, 640, 652, 710, 724, 770, 808, 830, 837, 863, 932, 949, 950, 973, 1034, 1044, 1095, 1143, 1186, 1199, 1230, 1261, 1303, 1318, 1343, 1358, 1372, 1471, 1488, 1558, 1634, 1657, 1673, 1677, 3050, 3102, 3162, 3165, 3165, 3180, 3183, 3229, 3564, 3666
Zero-point energy: 4.613 eV
Entropy at 298.15 K (vibrations below 60 cm^-1 counted as 60): 425.0 J/(mol K)
Rotational constants (GHz): 2.492, 0.420, 0.378

Nc1ccc(C/C=C/c2ccncc2)cc1, C14H14N2:

30
Nc1ccc(C/C=C/c2ccncc2)cc1 C14H14N2
C 2.078 -1.225 -0.674
H 0.082 -2.135 -2.223
C 3.131 -1.051 0.214
C -1.175 -0.705 -1.285
C -0.286 -1.918 -1.216
C 3.003 -1.440 1.548
H 1.677 -2.306 2.999
C 1.796 -2.003 1.966
C -1.705 2.599 0.335
H 2.198 -0.912 -1.704
H -0.941 2.507 1.096
H -4.425 3.113 -2.242
H -2.416 4.492 1.057
N -3.499 3.904 -0.587
C -2.534 3.713 0.314
N 4.037 -1.214 2.460
H 4.058 -0.608 -0.126
C 0.870 -1.788 -0.266
H 4.952 -1.172 2.043
C -0.996 0.418 -0.582
H -0.179 -2.606 1.414
H -0.900 -2.777 -0.934
C -2.869 1.800 -1.574
C 0.750 -2.171 1.068
H -2.024 -0.789 -1.956
C -1.865 1.599 -0.623
H -3.045 1.084 -2.364
H 4.029 -1.834 3.252
H -0.157 0.478 0.102
C -3.645 2.947 -1.511

Frequencies (harmonic, cm-1): 17, 29, 37, 81, 120, 151, 162, 269, 271, 301, 307, 384, 396, 400, 416, 431, 494, 522, 556, 630, 652, 660, 678, 731, 736, 778, 784, 831, 838, 848, 853, 880, 894, 954, 956, 971, 978, 1000, 1002, 1003, 1011, 1035, 1091, 1093, 1108, 1143, 1198, 1203, 1221, 1237, 1243, 1268, 1299, 1305, 1338, 1341, 1357, 1365, 1381, 1445, 1471, 1478, 1531, 1562, 1599, 1634, 1645, 1658, 1676, 1705, 3019, 3054, 3146, 3157, 3165, 3166, 3169, 3171, 3181, 3184, 3190, 3199, 3567, 3669
Zero-point energy: 6.737 eV
Entropy at 298.15 K (vibrations below 60 cm^-1 counted as 60): 494.2 J/(mol K)
Rotational constants (GHz): 1.165, 0.225, 0.203

O=C(/C=C/CCc1ccccc1)OO, C11H12O3:

26
O=C(/C=C/CCc1ccccc1)OO C11H12O3
O -1.566 2.104 2.708
H 2.157 -0.150 0.082
C -0.850 0.961 2.750
H -0.544 2.385 4.250
C -0.849 -2.023 0.340
H 1.190 2.612 -3.045
C 0.380 -2.109 -0.585
C -0.609 -1.090 1.477
H 1.253 -2.400 0.002
H 2.506 2.023 -1.033
C 1.039 1.660 -2.556
C 0.646 -0.808 -1.290
H -0.815 -1.164 -2.821
O -1.215 2.951 3.811
C 1.777 1.328 -1.426
C -1.202 0.097 1.617
C 1.580 0.102 -0.799
H -1.065 -3.020 0.730
O -0.045 0.744 3.627
H -0.471 1.007 -3.937
H 0.207 -2.899 -1.318
H -1.714 -1.696 -0.238
H -1.935 0.469 0.915
C 0.104 0.759 -3.056
H 0.128 -1.379 2.219
C -0.089 -0.464 -2.426

Frequencies (harmonic, cm-1): 20, 24, 38, 89, 97, 120, 180, 244, 271, 341, 357, 375, 410, 420, 471, 497, 504, 572, 629, 711, 722, 758, 771, 782, 853, 859, 883, 918, 923, 957, 987, 995, 1006, 1012, 1020, 1041, 1050, 1068, 1112, 1166, 1174, 1199, 1215, 1235, 1240, 1316, 1329, 1341, 1362, 1372, 1378, 1488, 1490, 1496, 1504, 1534, 1633, 1655, 1711, 1777, 3040, 3044, 3088, 3098, 3155, 3165, 3171, 3187, 3196, 3201, 3208, 3502
Zero-point energy: 5.688 eV
Entropy at 298.15 K (vibrations below 60 cm^-1 counted as 60): 480.2 J/(mol K)
Rotational constants (GHz): 1.034, 0.382, 0.318

O=C(O)/C=C/CB(O)O, C4H7BO4:

16
O=C(O)/C=C/CB(O)O C4H7BO4
O -2.794 0.671 1.982
O -0.615 -0.139 2.265
C 2.007 -0.760 -1.370
H 0.198 -0.340 1.797
H -1.118 1.672 -0.212
H 1.314 1.186 -0.631
H -0.496 -1.257 -0.925
C -1.359 0.611 -0.102
B -1.587 0.352 1.447
H 3.803 -0.826 -1.871
H -2.298 0.441 -0.628
H -2.817 0.515 2.929
C -0.269 -0.227 -0.673
O 1.830 -1.920 -1.645
C 0.996 0.175 -0.842
O 3.205 -0.153 -1.520

Frequencies (harmonic, cm-1): 35, 48, 74, 135, 185, 265, 299, 408, 445, 474, 534, 580, 607, 633, 664, 727, 789, 846, 888, 966, 1018, 1030, 1046, 1061, 1140, 1194, 1218, 1294, 1328, 1362, 1402, 1448, 1463, 1700, 1800, 3037, 3100, 3157, 3191, 3774, 3845, 3852
Zero-point energy: 3.289 eV
Entropy at 298.15 K (vibrations below 60 cm^-1 counted as 60): 408.1 J/(mol K)
Rotational constants (GHz): 4.403, 0.627, 0.613